**Effects of one substituent (computed, gas phase, 298.15 K, from a machine-learned potential, ±2 kJ/mol)**

Bond dissociation enthalpy:

substituent: molecule | product | bond dissociation enthalpy (kJ/mol)
tert-butyl: CC(C)(C)C(NC(=O)c1ccccc1)C(=O)O | CC(C)(C)C(NC(=O)c1[c]cccc1)C(=O)O + [H] | 464
ethyl: CCC(NC(=O)c1ccccc1)C(=O)O | CCC(NC(=O)c1[c]cccc1)C(=O)O + [H] | 465
acetamido: CC(=O)NC(NC(=O)c1ccccc1)C(=O)O | CC(=O)NC(NC(=O)c1[c]cccc1)C(=O)O + [H] | 466
hydroxymethyl: O=C(NC(CO)C(=O)O)c1ccccc1 | O=C(NC(CO)C(=O)O)c1[c]cccc1 + [H] | 477
dimethylamino: CN(C)C(NC(=O)c1ccccc1)C(=O)O | CN(C)C(NC(=O)c1[c]cccc1)C(=O)O + [H] | 481

Proton affinity:

substituent: molecule | product | proton affinity (kJ/mol)
trifluoromethoxy: COC(COC(F)(F)F)(OC)SC | COC(COC(F)(F)F)([OH+]C)SC | 812
chloro: COC(CCl)(OC)SC | COC(CCl)([OH+]C)SC | 823
H: COC(C)(OC)SC | COC(C)([OH+]C)SC | 828
cyanomethyl: COC(CCC#N)(OC)SC | COC(CCC#N)([OH+]C)SC | 838
benzyl: COC(CCc1ccccc1)(OC)SC | COC(CCc1ccccc1)([OH+]C)SC | 868

difluoromethyl: O=C(O)C(NF)C(F)F | O=C(O)C([NH2+]F)C(F)F | 804
H: O=C(O)CNF | O=C(O)C[NH2+]F | 811
methoxy: COC(NF)C(=O)O | COC([NH2+]F)C(=O)O | 823
cyclobutyl: O=C(O)C(NF)C1CCC1 | O=C(O)C([NH2+]F)C1CCC1 | 846
dihydroxyboryl: O=C(O)C(NF)B(O)O | O=C(O)C([NH2+]F)B(O)O | 852